Deprotonation enthalpies of CC(=O)NCOC(=O)C(N)C(N)=O (computed, gas phase, 298.15 K, machine-learned potential, ±0.02 eV)

ion formed	atom	deprotonation enthalpy (eV)
CC(=O)[N-]COC(=O)C(N)C(N)=O	N	14.596
CC(=O)NCOC(=O)C(N)C([NH-])=O	N	14.792
CC(=O)NCOC(=O)[C-](N)C(N)=O	C	14.966
[CH2-]C(=O)NCOC(=O)C(N)C(N)=O	C	15.306
CC(=O)NCOC(=O)C([NH-])C(N)=O	N	15.593